Computed conformers (isolated molecules, atoms numbered as in the SMILES, hydrogens last, machine-learned potential, ±0.1 kcal/mol)

**C[C@@]12CC[C@H](N)[C@@H]1O[C@@H](Br)[C@@H]2COC(F)(F)F**

conformer: shape, ΔE (kcal/mol)
1: C4-C5-N6-H26 -169°; C9-C11-C12-O13 65°; C11-C12-O13-C14 -171°; C12-O13-C14-F15 63°, 0.00
2: C4-C5-N6-H26 -69°; C9-C11-C12-O13 170°; C11-C12-O13-C14 177°; C12-O13-C14-F15 59°, 0.33
3: C4-C5-N6-H26 73°; C9-C11-C12-O13 60°; C11-C12-O13-C14 101°; C12-O13-C14-F15 -56°, 0.69
4: C4-C5-N6-H26 -61°; C9-C11-C12-O13 -51°; C11-C12-O13-C14 173°; C12-O13-C14-F15 58°, 0.94
5: C4-C5-N6-H26 71°; C9-C11-C12-O13 -178°; C11-C12-O13-C14 171°; C12-O13-C14-F15 57°, 1.92

**O=Cc1cc(Cl)[nH]n1**

1: O1-C2-C3-C4 0°, 0.00
2: O1-C2-C3-C4 -179°, 3.81

**COC/C=C/C(=O)OCc1ccc([N+](=O)[O-])cc1**

1: C1-O2-C3-C4 180°; O2-C3-C4-C5 2°; C4-C5-C6-O7 1°; C5-C6-O8-C9 -178°; C6-O8-C9-C10 78°, 0.00
2: C1-O2-C3-C4 -180°; O2-C3-C4-C5 0°; C4-C5-C6-O7 1°; C5-C6-O8-C9 -180°; C6-O8-C9-C10 -180°, 0.29
3: C1-O2-C3-C4 179°; O2-C3-C4-C5 1°; C4-C5-C6-O7 3°; C5-C6-O8-C9 -180°; C6-O8-C9-C10 -174°, 0.44
4: C1-O2-C3-C4 82°; O2-C3-C4-C5 8°; C4-C5-C6-O7 1°; C5-C6-O8-C9 -178°; C6-O8-C9-C10 83°, 0.49
5: C1-O2-C3-C4 179°; O2-C3-C4-C5 -1°; C4-C5-C6-O7 176°; C5-C6-O8-C9 179°; C6-O8-C9-C10 173°, 1.13